Conformers, calculated (gas phase, atoms numbered as in the SMILES, hydrogens last, machine-learned potential, ±0.1 kcal/mol)

C#CC/C=C/[C@@H](O)OC=C

conformer,shape,ΔE (kcal/mol)
1,C2-C3-C4-C5 -1°; C4-C5-C6-O7 -124°; C5-C6-O7-H17 52°; C5-C6-O8-C9 171°; C6-O8-C9-C10 179°,0.00
2,C2-C3-C4-C5 0°; C4-C5-C6-O7 108°; C5-C6-O7-H17 51°; C5-C6-O8-C9 165°; C6-O8-C9-C10 9°,0.49
3,C2-C3-C4-C5 -125°; C4-C5-C6-O7 15°; C5-C6-O7-H17 57°; C5-C6-O8-C9 164°; C6-O8-C9-C10 8°,0.59
4,C2-C3-C4-C5 2°; C4-C5-C6-O7 112°; C5-C6-O7-H17 53°; C5-C6-O8-C9 171°; C6-O8-C9-C10 -179°,0.89
5,C2-C3-C4-C5 123°; C4-C5-C6-O7 110°; C5-C6-O7-H17 53°; C5-C6-O8-C9 165°; C6-O8-C9-C10 8°,1.28

C#CC/C=C\[C@@H](O)OC=C

conformer,shape,ΔE (kcal/mol)
1,C2-C3-C4-C5 124°; C4-C5-C6-O7 65°; C5-C6-O7-H17 46°; C5-C6-O8-C9 165°; C6-O8-C9-C10 9°,0.00
2,C2-C3-C4-C5 128°; C4-C5-C6-O7 61°; C5-C6-O7-H17 49°; C5-C6-O8-C9 171°; C6-O8-C9-C10 176°,0.41
3,C2-C3-C4-C5 126°; C4-C5-C6-O7 65°; C5-C6-O7-H17 49°; C5-C6-O8-C9 170°; C6-O8-C9-C10 179°,0.42
4,C2-C3-C4-C5 -104°; C4-C5-C6-O7 42°; C5-C6-O7-H17 43°; C5-C6-O8-C9 172°; C6-O8-C9-C10 176°,0.48

C#CC/C=C/[C@@H](OC=C)C(=O)O

conformer,shape,ΔE (kcal/mol)
1,C2-C3-C4-C5 0°; C4-C5-C6-O7 -3°; C5-C6-O7-C8 -170°; C6-O7-C8-C9 -1°; C5-C6-C10-O11 87°,0.00
2,C2-C3-C4-C5 124°; C4-C5-C6-O7 128°; C5-C6-O7-C8 -172°; C6-O7-C8-C9 1°; C5-C6-C10-O11 -84°,1.08
3,C2-C3-C4-C5 1°; C4-C5-C6-O7 138°; C5-C6-O7-C8 -79°; C6-O7-C8-C9 2°; C5-C6-C10-O11 61°,1.10
4,C2-C3-C4-C5 123°; C4-C5-C6-O7 138°; C5-C6-O7-C8 -78°; C6-O7-C8-C9 4°; C5-C6-C10-O11 59°,1.55
5,C2-C3-C4-C5 -1°; C4-C5-C6-O7 -3°; C5-C6-O7-C8 -170°; C6-O7-C8-C9 169°; C5-C6-C10-O11 -115°,1.79

C#CC/C=C\[C@@H](OC=C)C(=O)O

conformer,shape,ΔE (kcal/mol)
1,C2-C3-C4-C5 -133°; C4-C5-C6-O7 149°; C5-C6-O7-C8 -170°; C6-O7-C8-C9 0°; C5-C6-C10-O11 -91°,0.00
2,C2-C3-C4-C5 125°; C4-C5-C6-O7 150°; C5-C6-O7-C8 -171°; C6-O7-C8-C9 0°; C5-C6-C10-O11 -89°,0.19
3,C2-C3-C4-C5 -138°; C4-C5-C6-O7 -47°; C5-C6-O7-C8 -168°; C6-O7-C8-C9 0°; C5-C6-C10-O11 -96°,0.55
4,C2-C3-C4-C5 -70°; C4-C5-C6-O7 144°; C5-C6-O7-C8 -72°; C6-O7-C8-C9 176°; C5-C6-C10-O11 61°,1.04
5,C2-C3-C4-C5 142°; C4-C5-C6-O7 156°; C5-C6-O7-C8 -76°; C6-O7-C8-C9 3°; C5-C6-C10-O11 67°,1.13

C#CC/C=C/[C@@H](OC=C)C(F)F

conformer,shape,ΔE (kcal/mol)
1,C2-C3-C4-C5 -1°; C4-C5-C6-O7 1°; C5-C6-O7-C8 -149°; C6-O7-C8-C9 -174°; C5-C6-C10-F11 58°,0.00
2,C2-C3-C4-C5 -1°; C4-C5-C6-O7 126°; C5-C6-O7-C8 -157°; C6-O7-C8-C9 -2°; C5-C6-C10-F11 -46°,0.34
3,C2-C3-C4-C5 1°; C4-C5-C6-O7 126°; C5-C6-O7-C8 -68°; C6-O7-C8-C9 -173°; C5-C6-C10-F11 68°,0.64
4,C2-C3-C4-C5 -123°; C4-C5-C6-O7 133°; C5-C6-O7-C8 -80°; C6-O7-C8-C9 1°; C5-C6-C10-F11 179°,1.07
5,C2-C3-C4-C5 124°; C4-C5-C6-O7 137°; C5-C6-O7-C8 -79°; C6-O7-C8-C9 3°; C5-C6-C10-F11 179°,1.11

C#CC/C=C\[C@@H](OC=C)C(F)F

conformer,shape,ΔE (kcal/mol)
1,C2-C3-C4-C5 129°; C4-C5-C6-O7 146°; C5-C6-O7-C8 -76°; C6-O7-C8-C9 1°; C5-C6-C10-F11 -50°,0.00
2,C2-C3-C4-C5 -129°; C4-C5-C6-O7 149°; C5-C6-O7-C8 -157°; C6-O7-C8-C9 -2°; C5-C6-C10-F11 73°,0.23
3,C2-C3-C4-C5 84°; C4-C5-C6-O7 145°; C5-C6-O7-C8 -77°; C6-O7-C8-C9 2°; C5-C6-C10-F11 -62°,0.49
4,C2-C3-C4-C5 -104°; C4-C5-C6-O7 126°; C5-C6-O7-C8 -70°; C6-O7-C8-C9 178°; C5-C6-C10-F11 -49°,0.69
5,C2-C3-C4-C5 -133°; C4-C5-C6-O7 152°; C5-C6-O7-C8 -152°; C6-O7-C8-C9 -171°; C5-C6-C10-F11 63°,0.92